Relaxed molecules: computed positions (Å); atoms in no particular order

atom	x (Å)	y (Å)	z (Å)
C1	-0.900	3.104	-1.951
C2	-0.623	2.613	-0.545
H3	-1.606	-0.503	0.512
H4	2.395	-0.264	1.944
C5	0.744	-3.028	0.352
H6	-0.249	-0.676	2.681
H7	-1.475	4.033	-1.896
H8	-0.684	-2.392	2.613
H9	0.083	-3.821	0.707
H10	-1.818	-2.249	0.398
C11	0.658	0.820	0.502
H12	3.214	-0.214	0.553
N13	-1.557	2.045	-2.718
O14	0.690	1.401	1.578
C15	1.228	-0.587	0.335
H16	0.791	-3.090	-0.737
H17	-2.504	1.910	-2.385
C18	0.064	-1.654	2.318
H19	-0.043	0.811	-1.421
H20	-0.057	3.351	0.021
H21	1.742	-3.200	0.752
H22	-1.072	-1.372	-0.936
H23	1.003	-1.921	2.803
C24	0.218	-1.667	0.799
N25	0.136	1.384	-0.611
H26	-1.626	2.298	-3.693
H27	0.048	3.329	-2.442
H28	1.419	-0.761	-0.728
N29	2.494	-0.727	1.047
C30	-1.147	-1.425	0.153
H31	-1.565	2.453	-0.008

Bonds of each atom but hydrogen, with their lengths:
C1: C2 1.515, H7 1.094, N13 1.463, H27 1.091
C2: C1 1.515, H20 1.089, N25 1.446, H31 1.096
C5: H9 1.092, H16 1.092, H21 1.089, C24 1.526
C11: O14 1.223, C15 1.527, N25 1.353
N13: C1 1.463, H17 1.013, H26 1.010
O14: C11 1.223
C15: C11 1.527, C24 1.550, H28 1.094, N29 1.459
C18: H6 1.089, H8 1.091, H23 1.090, C24 1.527
C24: C5 1.526, C15 1.550, C18 1.527, C30 1.529
N25: C2 1.446, C11 1.353, H19 1.008
N29: H4 1.014, H12 1.013, C15 1.459
C30: H3 1.091, H10 1.091, H22 1.093, C24 1.529

Double bond: C11=O14

SMILES: CC(C)(C)[C@H](N)C(=O)NCCN

Atoms in the order of the SMILES: C5, C24, C30, C18, C15, N29, C11, O14, N25, C2, C1, N13


atom	x (Å)	y (Å)	z (Å)
C1	-1.379	2.247	-0.569
H2	1.982	-2.627	-1.413
C3	-0.623	0.506	0.774
C4	1.224	-3.417	0.429
H5	0.700	0.900	2.503
H6	-1.988	1.950	-2.592
O7	-1.713	2.854	0.412
C8	0.360	-0.621	0.884
H9	1.397	1.345	0.871
H10	-0.524	2.903	-2.396
H11	0.869	-5.115	1.891
C12	0.681	0.764	1.434
H13	-2.095	3.633	-2.006
H14	0.115	-1.383	1.609
C15	-1.515	2.718	-1.985
C16	1.068	-1.096	-0.310
C17	1.034	-4.322	1.206
H18	-1.524	0.478	1.367
C19	1.458	-2.365	-0.504
H20	1.287	-0.366	-1.079
O21	-0.815	1.017	-0.527

Bonds of each atom but hydrogen, with their lengths:
C1: O7 1.201, C15 1.498, O21 1.354
C3: C8 1.500, C12 1.484, H18 1.079, O21 1.411
C4: C17 1.208, C19 1.425
O7: C1 1.201
C8: C3 1.500, C12 1.524, H14 1.080, C16 1.467
C12: C3 1.484, H5 1.078, C8 1.524, H9 1.080
C15: C1 1.498, H6 1.087, H10 1.089, H13 1.084
C16: C8 1.467, C19 1.342, H20 1.083
C17: C4 1.208, H11 1.061
C19: H2 1.081, C4 1.425, C16 1.342
O21: C1 1.354, C3 1.411

Double bonds: C1=O7, C16=C19
Triple bond: C4#C17

SMILES: C#C/C=C\[C@H]1C[C@H]1OC(C)=O

Atoms in the order of the SMILES: C17, C4, C19, C16, C8, C12, C3, O21, C1, C15, O7